Reaction enthalpies from bond strengths (computed, gas phase, 298.15 K, bond dissociation enthalpies in kJ/mol, ±3 kJ/mol)

COP(=O)(OC)OCC(O)CC(F)(F)F + ammonia, N → COP(=O)(OC)OCC(O)CN + fluoroform, FC(F)F
Broken: C-C in COP(=O)(OC)OCC(O)CC(F)(F)F 426.7, N-H in ammonia, N 448.6
Formed: C-N in COP(=O)(OC)OCC(O)CN 366.7, C-H in fluoroform, FC(F)F 446.1
ΔH = 875.3 - 812.8 = 62.5 kJ/mol